Reaction thermochemistry (computed, isolated molecules, 298.15 K, from a machine-learned potential, ±2 kJ/mol):

{"reaction": "COCC(=O)NCCO + O -> COCC(=O)O + NCCO", "reaction_enthalpy_kj_per_mol": 41}
{"reaction": "COCC(=O)NCCO -> C=CNC(=O)COC + O", "reaction_enthalpy_kj_per_mol": 30}
{"reaction": "COCC(=O)NCCO + C -> CCOC + O=CNCCO", "reaction_enthalpy_kj_per_mol": 38}
{"reaction": "COCC(=O)NCCO -> COCC(=O)NCC=O + [H][H]", "reaction_enthalpy_kj_per_mol": 80}
{"reaction": "BrCC(Br)C1CC1 + ClCl -> ClC1(C(Br)CBr)CC1 + Cl", "reaction_enthalpy_kj_per_mol": -120}
{"reaction": "BrCC(Br)C1CC1 + [H][H] -> CC(C)C(Br)CBr", "reaction_enthalpy_kj_per_mol": -157}
{"reaction": "BrCC(Br)C1CC1 + C -> BrCCBr + CC1CC1", "reaction_enthalpy_kj_per_mol": 25}
{"reaction": "BrCC(Br)C1CC1 + Cl -> ClCC(Br)C1CC1 + Br", "reaction_enthalpy_kj_per_mol": 10}